## Bond dissociation enthalpy by substituent (computed, gas phase, 298.15 K, ±2 kJ/mol)

{"substituent": "difluoromethyl", "molecule": "NC(=O)CC(=O)C(=O)CC(F)F", "product": "NC(=O)CC(=O)C(=O)[CH]C(F)F + [H]", "bond_dissociation_enthalpy_kj_per_mol": 402.4}
{"substituent": "H", "molecule": "CC(=O)C(=O)CC(N)=O", "product": "[CH2]C(=O)C(=O)CC(N)=O + [H]", "bond_dissociation_enthalpy_kj_per_mol": 399.8}
{"substituent": "2-hydroxyethyl", "molecule": "NC(=O)CC(=O)C(=O)CCCO", "product": "NC(=O)CC(=O)C(=O)[CH]CCO + [H]", "bond_dissociation_enthalpy_kj_per_mol": 388.6}
{"substituent": "acetoxy", "molecule": "CC(=O)OCC(=O)C(=O)CC(N)=O", "product": "CC(=O)O[CH]C(=O)C(=O)CC(N)=O + [H]", "bond_dissociation_enthalpy_kj_per_mol": 372.0}
{"substituent": "amino", "molecule": "NCC(=O)C(=O)CC(N)=O", "product": "N[CH]C(=O)C(=O)CC(N)=O + [H]", "bond_dissociation_enthalpy_kj_per_mol": 294.1}